# Computed isomers of C14H16N2 (gas phase, 298.15 K, machine-learned potential, ±1.1 kJ/mol)

| isomer | enthalpy above the lowest of these (kJ/mol) |
| --- | --- |
| C(#C[C@@H]1C[C@@H]2CCC[C@@H]2C1)c1cnccn1 | 0 |
| C(#C[C@H]1C[C@@H]2CCC[C@@H]2C1)c1cnccn1 | 0 |
| C(#CC1C[C@H]2CCC[C@@H]2C1)c1cnccn1 | 37 |